Bonds broken and formed, calculated (gas phase, 298.15 K, bond dissociation enthalpies in kJ/mol, ±2 kJ/mol):

CP(C)CCN=O + ClCl → CP(C)C(Cl)CN=O + Cl: ΔH -119.8 kJ/mol
  broken: C-H in CP(C)CCN=O 392.8, Cl-Cl in ClCl 242.0
  formed: C-Cl in CP(C)C(Cl)CN=O 323.5, H-Cl in Cl 431.1

CS(=O)(=O)CCN=O + ClCl → Cl + O=NCCS(=O)(=O)CCl: ΔH -92.9 kJ/mol
  broken: H-C in CS(=O)(=O)CCN=O 438.6, Cl-Cl in ClCl 242.0
  formed: H-Cl in Cl 431.1, C-Cl in O=NCCS(=O)(=O)CCl 342.4

CSCC(N=O)OC(C)=O + F → CSCF + CC(=O)OCN=O: ΔH 62.0 kJ/mol
  broken: C-C in CSCC(N=O)OC(C)=O 234.4, F-H in F 570.3
  formed: C-F in CSCF 437.9, C-H in CC(=O)OCN=O 304.8